Distorted molecules, calculated positions (Å) and forces (eV/Å, ±0.009). Atoms in the order of the SMILES, hydrogens last

Nc1ccc([C@H]2C=CCC[C@H]2S)cc1:

Energy above the relaxed shape: 6.400 eV

N1: at (4.383, -0.781, -1.049); force (-1.630, 0.223, 2.667)
C2: at (2.932, -0.633, -0.751); force (7.074, 2.609, -15.304)
C3: at (2.313, -0.933, 0.257); force (-0.803, -2.465, 8.365)
C4: at (0.986, -0.734, 0.305); force (-1.806, -2.983, 9.353)
C5: at (0.246, -0.303, -0.622); force (-6.419, 2.481, -5.580)
C6: at (-1.350, -0.078, -0.617); force (1.389, -0.745, 2.627)
C7: at (-2.025, -1.248, 0.182); force (0.615, 4.213, 2.247)
C8: at (-2.447, -1.066, 1.498); force (4.566, 7.270, -5.753)
C9: at (-2.407, 0.437, 2.188); force (-5.600, -2.383, -8.060)
C10: at (-1.538, 1.386, 1.538); force (-1.482, 2.071, -2.768)
C11: at (-1.737, 1.352, -0.040); force (-1.516, -2.887, 1.285)
S12: at (-0.923, 2.610, -0.926); force (-5.421, 2.464, -2.249)
C13: at (0.749, -0.016, -1.887); force (8.990, -2.394, 2.398)
C14: at (2.243, -0.208, -2.078); force (-4.091, 0.028, 4.865)
H15: at (4.763, -0.869, -1.973); force (-0.668, -0.104, -0.089)
H16: at (4.872, -1.323, -0.349); force (0.049, 0.088, -0.342)
H17: at (2.928, -1.284, 1.092); force (-0.709, -0.037, 0.136)
H18: at (0.414, -1.035, 1.392); force (1.596, 0.811, -3.048)
H19: at (-1.632, -0.103, -1.652); force (-0.304, -0.093, -0.412)
H20: at (-2.012, -2.156, -0.316); force (-0.330, -1.768, -0.627)
H21: at (-2.970, -1.810, 1.743); force (-4.046, -5.530, 3.478)
H22: at (-3.552, 0.713, 2.193); force (2.037, 0.009, -0.361)
H23: at (-2.295, 0.163, 3.060); force (2.007, -1.650, 9.043)
H24: at (-1.745, 2.414, 1.871); force (0.222, -0.318, -0.040)
H25: at (-0.542, 1.175, 1.627); force (2.679, -0.497, 0.845)
H26: at (-2.863, 1.363, -0.226); force (1.379, 0.721, -0.023)
H27: at (0.224, 2.459, -0.631); force (5.207, -1.148, 1.671)
H28: at (0.260, 0.406, -2.607); force (-3.128, 2.049, -4.047)
H29: at (2.793, 0.075, -2.950); force (0.145, -0.037, -0.276)

C=C(C)C(=C)/C=C/C#CC:

Energy above the relaxed shape: 0.504 eV

C1: at (-0.024, 2.385, 1.236); force (-0.017, -0.339, -0.276)
C2: at (-0.300, 2.342, -0.075); force (-0.051, -0.389, -1.152)
C3: at (-0.579, 3.602, -0.841); force (-0.026, 0.113, 0.114)
C4: at (-0.328, 1.057, -0.917); force (0.671, 0.163, 10.018)
C5: at (-0.421, 1.014, -2.150); force (-0.541, -0.211, -7.061)
C6: at (-0.249, -0.189, -0.032); force (-0.002, 0.494, -1.297)
C7: at (0.509, -1.238, -0.386); force (-0.008, -0.005, 0.098)
C8: at (0.542, -2.465, 0.336); force (0.079, 0.010, 0.038)
C9: at (0.593, -3.520, 0.926); force (0.005, -0.002, -0.001)
C10: at (0.649, -4.787, 1.645); force (0.002, 0.004, 0.023)
H11: at (0.208, 1.495, 1.802); force (0.011, -0.003, 0.018)
H12: at (-0.011, 3.326, 1.767); force (-0.024, 0.008, -0.045)
H13: at (-0.582, 4.459, -0.171); force (-0.006, 0.043, -0.018)
H14: at (0.178, 3.773, -1.606); force (0.007, -0.002, -0.011)
H15: at (-1.546, 3.551, -1.343); force (0.011, 0.002, 0.001)
H16: at (-0.460, 1.911, -2.750); force (-0.011, -0.020, -0.133)
H17: at (-0.477, 0.067, -2.664); force (0.000, -0.003, -0.160)
H18: at (-0.844, -0.253, 0.870); force (-0.050, 0.179, -0.101)
H19: at (1.145, -1.164, -1.260); force (-0.039, -0.030, -0.043)
H20: at (-0.343, -5.083, 1.981); force (-0.007, -0.010, 0.003)
H21: at (1.293, -4.706, 2.520); force (-0.008, -0.002, -0.019)
H22: at (1.042, -5.575, 1.005); force (0.002, -0.003, 0.001)

COC[C@H](N)CCCl:

Energy above the relaxed shape: 3.791 eV

C1: at (2.097, -1.195, 1.647); force (5.219, 3.226, 2.861)
O2: at (1.096, -0.424, 1.152); force (-1.073, -1.394, 3.826)
C3: at (1.137, -0.250, -0.142); force (1.854, 0.034, -4.747)
C4: at (-0.110, 0.450, -0.526); force (4.787, 3.321, -6.066)
N5: at (-0.177, 1.738, 0.024); force (0.867, 5.703, -4.178)
C6: at (-1.273, -0.224, -0.270); force (-8.317, -6.921, 0.704)
C7: at (-2.718, 0.280, -0.814); force (7.042, 1.888, -2.373)
Cl8: at (-2.544, 0.363, -2.645); force (-0.475, -0.261, 0.506)
H9: at (2.391, -2.098, 1.211); force (-0.678, -1.671, -1.165)
H10: at (3.165, -0.503, 1.362); force (-2.317, -1.790, 1.102)
H11: at (2.131, -1.336, 2.824); force (-0.640, 0.609, -2.560)
H12: at (2.067, 0.354, -0.500); force (-1.221, -0.471, 0.767)
H13: at (1.240, -1.172, -0.772); force (-0.207, 0.051, 0.776)
H14: at (0.072, 0.652, -1.753); force (-0.903, -0.790, 2.923)
H15: at (0.053, 1.734, 0.916); force (0.753, -0.489, 5.581)
H16: at (0.580, 2.562, -0.281); force (-2.457, -3.285, 0.037)
H17: at (-1.354, -1.345, -0.724); force (1.054, 2.304, 0.931)
H18: at (-1.521, -0.446, 0.815); force (0.813, 0.604, -0.845)
H19: at (-2.747, 1.281, -0.578); force (-0.643, 2.119, 0.735)
H20: at (-3.526, -0.230, -0.587); force (-3.458, -2.786, 1.186)